Reaction enthalpies from bond strengths (calculated, gas phase, 298.15 K, bond dissociation enthalpies in kJ/mol, machine-learned potential, ±2 kJ/mol):

O=C(O)c1ccno1 + F → O=C(O)F + c1cnoc1: ΔH 18.7 kJ/mol
  broken: C-C in O=C(O)c1ccno1 454.6, F-H in F 570.3
  formed: C-F in O=C(O)F 508.9, C-H in c1cnoc1 497.3

O=Cc1cc(Br)no1 + S → O=CS + Brc1ccon1: ΔH -0.5 kJ/mol
  broken: C-C in O=Cc1cc(Br)no1 424.7, S-H in S 380.5
  formed: C-S in O=CS 309.2, C-H in Brc1ccon1 496.5

O=Cc1cc(Cl)on1 + CCl → Cc1cc(C=O)no1 + ClCl: ΔH 48.4 kJ/mol
  broken: C-Cl in O=Cc1cc(Cl)on1 417.1, C-Cl in CCl 349.7
  formed: C-C in Cc1cc(C=O)no1 476.4, Cl-Cl in ClCl 242.0

O=Cc1cc(F)on1 + BrBr → O=CBr + Fc1cc(Br)no1: ΔH -17.0 kJ/mol
  broken: C-C in O=Cc1cc(F)on1 418.9, Br-Br in BrBr 192.5
  formed: C-Br in O=CBr 283.1, C-Br in Fc1cc(Br)no1 345.3

O=Cc1ccno1 + OO → O=CO + Oc1ccno1: ΔH -316.1 kJ/mol
  broken: C-C in O=Cc1ccno1 427.6, O-O in OO 209.5
  formed: C-O in O=CO 456.8, C-O in Oc1ccno1 496.4